# Bond dissociation enthalpies (calculated, gas phase, 298.15 K, ±2 kJ/mol)

## CN(C)C1CCN(O)C1

| bond | radicals formed | bond dissociation enthalpy (kJ/mol) |
| --- | --- | --- |
| N-O | CN(C)C1CC[N]C1 + [OH] | 248.6 |
| O-H | CN(C)C1CCN([O])C1 + [H] | 303.1 |
| C-N | C[N]C + ON1C[CH]CC1 | 324.3 |
| C-N | [CH3] + C[N]C1CCN(O)C1 | 324.3 |
| C-H | CN(C)[C]1CCN(O)C1 + [H] | 381.9 |
| C-H | [CH2]N(C)C1CCN(O)C1 + [H] | 386.8 |
| C-H | CN(C)C1[CH]N(O)CC1 + [H] | 391.6 |
| C-H | CN(C)C1C[CH]N(O)C1 + [H] | 391.9 |
| C-H | CN(C)C1[CH]CN(O)C1 + [H] | 414.4 |

## CN(C)C1CCN(S(C)(=O)=O)C1

| bond | radicals formed | bond dissociation enthalpy (kJ/mol) |
| --- | --- | --- |
| N-S | CN(C)C1CC[N]C1 + C[S](=O)=O | 290.9 |
| C-S | CN(C)C1CCN([S](=O)=O)C1 + [CH3] | 304.8 |
| C-N | [CH3] + C[N]C1CCN(S(C)(=O)=O)C1 | 322.9 |
| C-N | C[N]C + CS(=O)(=O)N1C[CH]CC1 | 327.2 |
| C-H | CN(C)[C]1CCN(S(C)(=O)=O)C1 + [H] | 380.1 |
| C-H | CN(C)C1C[CH]N(S(C)(=O)=O)C1 + [H] | 386.2 |
| C-H | [CH2]N(C)C1CCN(S(C)(=O)=O)C1 + [H] | 390.7 |
| C-H | CN(C)C1[CH]N(S(C)(=O)=O)CC1 + [H] | 391.9 |
| C-H | CN(C)C1[CH]CN(S(C)(=O)=O)C1 + [H] | 414.8 |
| C-H | [CH2]S(=O)(=O)N1CCC(N(C)C)C1 + [H] | 431.3 |

## CN(C)C1CCN(c2ccccc2)C1

| bond | radicals formed | bond dissociation enthalpy (kJ/mol) |
| --- | --- | --- |
| C-N | C[N]C + [CH]1CCN(c2ccccc2)C1 | 327.6 |
| C-N | [CH3] + C[N]C1CCN(c2ccccc2)C1 | 328.3 |
| C-H | CN(C)C1C[CH]N(c2ccccc2)C1 + [H] | 373.7 |
| C-H | CN(C)C1[CH]N(c2ccccc2)CC1 + [H] | 375.3 |
| C-H | CN(C)[C]1CCN(c2ccccc2)C1 + [H] | 381.0 |
| C-H | [CH2]N(C)C1CCN(c2ccccc2)C1 + [H] | 390.1 |
| C-N | CN(C)C1CC[N]C1 + [c]1ccccc1 | 401.6 |
| C-H | CN(C)C1[CH]CN(c2ccccc2)C1 + [H] | 413.5 |
| C-H | CN(C)C1CCN(c2c[c]ccc2)C1 + [H] | 468.9 |
| C-H | CN(C)C1CCN(c2[c]cccc2)C1 + [H] | 470.3 |
| C-H | CN(C)C1CCN(c2cc[c]cc2)C1 + [H] | 476.2 |

## CN(C)N1CCC(C(=O)O)C1

| bond | radicals formed | bond dissociation enthalpy (kJ/mol) |
| --- | --- | --- |
| N-N | C[N]C + O=C(O)C1CC[N]C1 | 227.5 |
| C-N | [CH3] + C[N]N1CCC(C(=O)O)C1 | 264.3 |
| C-H | CN(C)N1[CH]C(C(=O)O)CC1 + [H] | 374.9 |
| C-H | CN(C)N1CC[C](C(=O)O)C1 + [H] | 375.5 |
| C-C | CN(C)N1C[CH]CC1 + O=[C]O | 378.7 |
| C-H | CN(C)N1[CH]CC(C(=O)O)C1 + [H] | 381.2 |
| C-H | [CH2]N(C)N1CCC(C(=O)O)C1 + [H] | 389.8 |
| C-H | CN(C)N1C[CH]C(C(=O)O)C1 + [H] | 407.7 |
| C-O | CN(C)N1CCC([C]=O)C1 + [OH] | 456.7 |
| O-H | CN(C)N1CCC(C([O])=O)C1 + [H] | 457.2 |